## Conformers (calculated, gas phase, atoms numbered as in the SMILES, hydrogens last, from a machine-learned potential, ±0.4 kJ/mol)

### C#C/C(=N/O)N[C@@H](C(=O)C(C)(C)C)c1cc(/C(N)=N\O)c(F)nn1

conformer,shape,energy above the lowest (kJ/mol)
1,C3-N4-O5-H26 -178°; C2-C3-N6-C7 -13°; C3-N6-C7-C8 84°; N6-C7-C8-O9 -149°; C7-C8-C10-C11 -76°,0.0
2,C3-N4-O5-H26 179°; C2-C3-N6-C7 22°; C3-N6-C7-C8 116°; N6-C7-C8-O9 63°; C7-C8-C10-C11 59°,0.9
3,C3-N4-O5-H26 178°; C2-C3-N6-C7 140°; C3-N6-C7-C8 -158°; N6-C7-C8-O9 18°; C7-C8-C10-C11 28°; hydrogen bond N6-H···O9 2.03 Å,2.1
4,C3-N4-O5-H26 -175°; C2-C3-N6-C7 -26°; C3-N6-C7-C8 152°; N6-C7-C8-O9 124°; C7-C8-C10-C11 92°,7.8
5,C3-N4-O5-H26 175°; C2-C3-N6-C7 136°; C3-N6-C7-C8 -160°; N6-C7-C8-O9 32°; C7-C8-C10-C11 71°; hydrogen bond N6-H···O9 2.08 Å,8.7

### C#C/C(=N\O)N[C@@H](C(=O)C(C)(C)C)c1cc(/C(N)=N\O)c(F)nn1

conformer,shape,energy above the lowest (kJ/mol)
1,C3-N4-O5-H26 -179°; C2-C3-N6-C7 -169°; C3-N6-C7-C8 145°; N6-C7-C8-O9 6°; C7-C8-C10-C11 108°,0.0
2,C3-N4-O5-H26 -179°; C2-C3-N6-C7 168°; C3-N6-C7-C8 84°; N6-C7-C8-O9 -150°; C7-C8-C10-C11 165°,1.7
3,C3-N4-O5-H26 -178°; C2-C3-N6-C7 174°; C3-N6-C7-C8 172°; N6-C7-C8-O9 13°; C7-C8-C10-C11 91°,4.3
4,C3-N4-O5-H26 -172°; C2-C3-N6-C7 170°; C3-N6-C7-C8 178°; N6-C7-C8-O9 12°; C7-C8-C10-C11 137°,4.7
5,C3-N4-O5-H26 -179°; C2-C3-N6-C7 -167°; C3-N6-C7-C8 71°; N6-C7-C8-O9 31°; C7-C8-C10-C11 74°,5.5